Relaxed molecules: calculated positions (Å); atoms in the order of the SMILES, hydrogens last

## CC(=O)O[C@@H]1CC[C@H](c2ccc(F)cc2)C1=O

Positions:
C1 2.452 -3.273 1.477
C2 1.769 -1.961 1.254
O3 0.588 -1.804 1.063
O4 2.644 -0.942 1.290
C5 2.093 0.352 1.028
C6 1.149 0.909 2.100
C7 -0.228 1.082 1.432
C8 0.065 1.263 -0.064
C9 -1.074 0.984 -0.997
C10 -1.638 2.003 -1.759
C11 -2.711 1.756 -2.611
C12 -3.202 0.468 -2.686
F13 -4.238 0.215 -3.505
C14 -2.665 -0.573 -1.949
C15 -1.596 -0.307 -1.104
C16 1.293 0.387 -0.285
O17 1.624 -0.171 -1.296
H18 2.981 -3.257 2.429
H19 1.717 -4.068 1.468
H20 3.187 -3.430 0.691
H21 2.976 0.976 0.903
H22 1.109 0.248 2.962
H23 1.529 1.871 2.443
H24 -0.827 0.184 1.568
H25 -0.780 1.927 1.838
H26 0.417 2.289 -0.226
H27 -1.239 3.007 -1.690
H28 -3.158 2.538 -3.206
H29 -3.076 -1.565 -2.045
H30 -1.157 -1.110 -0.527

Angles: C1–C2–O3 126°, C1–C2–O4 111°, O3–C2–O4 123°, C2–O4–C5 115°, O4–C5–C6 116°, O4–C5–C16 112°, C6–C5–C16 106°, C5–C6–C7 107°, C6–C7–C8 105°, C7–C8–C9 116°, C7–C8–C16 103°, C9–C8–C16 115°, C8–C9–C10 121°, C8–C9–C15 120°, C10–C9–C15 119°, C9–C10–C11 121°, C10–C11–C12 118°, C11–C12–F13 119°, C11–C12–C14 122°, F13–C12–C14 119°, C12–C14–C15 119°, C9–C15–C14 121°, C5–C16–C8 108°, C5–C16–O17 124°, C8–C16–O17 128°

## CN(C)C[C@@](O)(C#N)c1ccc(N)cc1

Positions:
C1 -0.613 2.609 2.477
N2 0.253 2.371 1.325
C3 0.404 3.597 0.553
C4 -0.216 1.272 0.494
C5 0.457 -0.059 0.902
O6 1.827 0.188 1.089
C7 -0.132 -0.565 2.171
N8 -0.612 -0.942 3.154
C9 0.247 -1.086 -0.190
C10 1.222 -1.275 -1.164
C11 1.006 -2.155 -2.216
C12 -0.193 -2.861 -2.321
N13 -0.433 -3.698 -3.409
C14 -1.170 -2.669 -1.342
C15 -0.947 -1.794 -0.288
H16 -0.714 1.706 3.071
H17 -1.612 2.939 2.164
H18 -0.172 3.383 3.101
H19 1.096 3.432 -0.270
H20 0.809 4.376 1.196
H21 -0.553 3.950 0.145
H22 -1.308 1.164 0.497
H23 0.104 1.448 -0.533
H24 1.850 1.091 1.450
H25 2.159 -0.743 -1.087
H26 1.775 -2.296 -2.965
H27 0.397 -4.078 -3.832
H28 -1.116 -4.417 -3.238
H29 -2.104 -3.212 -1.402
H30 -1.710 -1.679 0.471

Angles: C1–N2–C3 110°, C1–N2–C4 112°, C3–N2–C4 111°, N2–C4–C5 111°, C4–C5–O6 108°, C4–C5–C7 110°, C4–C5–C9 109°, O6–C5–C7 109°, O6–C5–C9 111°, C7–C5–C9 109°, C5–C7–N8 179°, C5–C9–C10 120°, C5–C9–C15 121°, C10–C9–C15 119°, C9–C10–C11 121°, C10–C11–C12 121°, C11–C12–N13 121°, C11–C12–C14 119°, N13–C12–C14 121°, C12–C14–C15 120°, C9–C15–C14 121°

## O=[N+]([O-])/C=C\C=C/c1ccc(Cl)cc1

Positions:
O1 1.456 3.473 -2.224
N2 0.800 3.990 -1.329
O3 0.702 5.198 -1.143
C4 0.074 3.154 -0.395
C5 -0.058 1.823 -0.489
C6 0.389 0.918 -1.527
C7 0.358 -0.425 -1.407
C8 0.024 -1.202 -0.209
C9 -0.714 -2.384 -0.347
C10 -1.062 -3.147 0.757
C11 -0.646 -2.740 2.019
Cl12 -1.064 -3.689 3.402
C13 0.115 -1.590 2.185
C14 0.448 -0.830 1.071
H15 -0.364 3.743 0.392
H16 -0.629 1.383 0.319
H17 0.715 1.348 -2.462
H18 0.600 -1.006 -2.290
H19 -1.028 -2.701 -1.332
H20 -1.642 -4.051 0.648
H21 0.452 -1.306 3.170
H22 1.074 0.042 1.194

Angles: O1–N2–O3 125°, O1–N2–C4 120°, O3–N2–C4 116°, N2–C4–C5 125°, C4–C5–C6 130°, C5–C6–C7 123°, C6–C7–C8 127°, C7–C8–C9 119°, C7–C8–C14 123°, C9–C8–C14 118°, C8–C9–C10 121°, C9–C10–C11 119°, C10–C11–Cl12 120°, C10–C11–C13 121°, Cl12–C11–C13 119°, C11–C13–C14 119°, C8–C14–C13 121°

## N#CCc1cccc(-c2ccncc2)c1

Positions:
N1 2.147 3.007 -2.984
C2 1.876 1.883 -3.028
C3 1.529 0.460 -3.066
C4 1.389 -0.120 -1.677
C5 2.396 -0.913 -1.140
C6 2.263 -1.433 0.143
C7 1.126 -1.164 0.891
C8 0.106 -0.367 0.366
C9 -1.106 -0.072 1.158
C10 -1.680 -1.026 1.995
C11 -2.820 -0.699 2.717
N12 -3.419 0.494 2.666
C13 -2.862 1.406 1.865
C14 -1.724 1.177 1.103
C15 0.252 0.150 -0.922
H16 2.304 -0.066 -3.622
H17 0.598 0.355 -3.623
H18 3.284 -1.124 -1.722
H19 3.051 -2.044 0.561
H20 1.036 -1.555 1.895
H21 -1.262 -2.021 2.071
H22 -3.281 -1.433 3.365
H23 -3.348 2.372 1.837
H24 -1.314 1.972 0.496
H25 -0.539 0.756 -1.346

Angles: N1–C2–C3 179°, C2–C3–C4 112°, C3–C4–C5 120°, C3–C4–C15 120°, C5–C4–C15 120°, C4–C5–C6 120°, C5–C6–C7 120°, C6–C7–C8 120°, C7–C8–C9 121°, C7–C8–C15 119°, C9–C8–C15 120°, C8–C9–C10 122°, C8–C9–C14 121°, C10–C9–C14 117°, C9–C10–C11 119°, C10–C11–N12 124°, C11–N12–C13 116°, N12–C13–C14 124°, C9–C14–C13 119°, C4–C15–C8 121°

## O[C@@H]1COCO1

Positions:
O1 -0.828 -0.879 1.331
C2 0.234 -0.098 0.851
C3 -0.373 1.105 0.117
O4 0.051 0.954 -1.231
C5 0.372 -0.405 -1.357
O6 0.986 -0.761 -0.136
H7 -0.453 -1.650 1.764
H8 0.922 0.160 1.654
H9 -1.459 1.061 0.199
H10 -0.004 2.057 0.486
H11 1.083 -0.537 -2.165
H12 -0.531 -1.005 -1.511

Angles: O1–C2–C3 107°, O1–C2–O6 112°, C3–C2–O6 104°, C2–C3–O4 105°, C3–O4–C5 105°, O4–C5–O6 105°, C2–O6–C5 105°

## C#CC/C=C\C=C/C1CC1

Positions:
C1 5.105 0.778 -0.809
C2 4.180 0.134 -0.381
C3 3.050 -0.629 0.152
C4 2.043 0.262 0.825
C5 0.720 0.280 0.603
C6 -0.004 -0.552 -0.344
C7 -1.337 -0.553 -0.516
C8 -2.330 0.261 0.199
C9 -3.583 0.671 -0.539
C10 -3.663 -0.370 0.530
H11 5.918 1.342 -1.192
H12 2.597 -1.204 -0.653
H13 3.435 -1.352 0.876
H14 2.451 0.943 1.561
H15 0.137 0.979 1.187
H16 0.571 -1.228 -0.961
H17 -1.750 -1.229 -1.260
H18 -1.956 0.971 0.920
H19 -3.986 1.650 -0.331
H20 -3.670 0.349 -1.566
H21 -3.806 -1.397 0.228
H22 -4.120 -0.103 1.471

Angles: C1–C2–C3 179°, C2–C3–C4 112°, C3–C4–C5 126°, C4–C5–C6 126°, C5–C6–C7 125°, C6–C7–C8 127°, C7–C8–C9 118°, C7–C8–C10 118°, C9–C8–C10 59°, C8–C9–C10 60°, C8–C10–C9 60°